Calculated positions (Å), a relaxed molecule. Atoms in the order of the SMILES, hydrogens last

CC(=O)NCC(=O)C(=O)COC(F)(F)F

C1: at (-1.342, -1.059, -2.171)
C2: at (-0.009, -0.706, -1.579)
O3: at (0.514, -1.366, -0.688)
N4: at (0.607, 0.400, -2.057)
C5: at (1.865, 0.817, -1.481)
C6: at (1.918, 0.655, 0.028)
O7: at (2.947, 0.428, 0.617)
C8: at (0.646, 0.945, 0.815)
O9: at (-0.102, 1.821, 0.460)
C10: at (0.467, 0.113, 2.066)
O11: at (-0.690, 0.510, 2.789)
C12: at (-1.797, -0.197, 2.525)
F13: at (-2.087, -0.243, 1.219)
F14: at (-1.695, -1.467, 2.933)
F15: at (-2.807, 0.364, 3.160)
H16: at (-1.300, -2.085, -2.528)
H17: at (-1.627, -0.402, -2.989)
H18: at (-2.091, -1.006, -1.384)
H19: at (0.099, 1.030, -2.648)
H20: at (2.701, 0.244, -1.880)
H21: at (2.019, 1.870, -1.712)
H22: at (1.324, 0.270, 2.717)
H23: at (0.438, -0.939, 1.785)